## Bonds broken and formed, computed (isolated molecules, 298.15 K, bond dissociation enthalpies in kJ/mol, ±2 kJ/mol)

N#CNC(=S)N[N+](=O)[O-] + Br → O=[N+]([O-])NC(=S)NBr + C#N
Broken: N-C in N#CNC(=S)N[N+](=O)[O-] 419.8, Br-H in Br 364.7
Formed: N-Br in O=[N+]([O-])NC(=S)NBr 164.1, C-H in C#N 528.3
ΔH = 784.5 - 692.4 = 92.1 kJ/mol